# Computed enthalpies of homolysis (gas phase, 298.15 K, some bonds left out, machine-learned potential, ±0.5 kcal/mol)

## COP(=O)(O)OCC(N)=O

bond	radicals formed	enthalpy of homolysis (kcal/mol)
C-O	[CH3] (methyl radical) + NC(=O)COP([O])(=O)O	92.7
O-P	C[O] (methoxy radical) + NC(=O)CO[P](=O)O	114.5
O-P	CO[P](=O)OCC(N)=O + [OH] (hydroxyl radical)	126.2
O-P	CO[P](=O)O + NC(=O)C[O]	113.9
C-O	COP([O])(=O)O + [CH2]C(N)=O	91.2
C-C	[CH2]OP(=O)(O)OC + N[C]=O	89.9
C-N	COP(=O)(O)OC[C]=O + [NH2] (amino radical)	102.5
C-H	[CH2]OP(=O)(O)OCC(N)=O + [H] (hydrogen atom)	100.5
O-H	COP([O])(=O)OCC(N)=O + [H] (hydrogen atom)	118.2
C-H	COP(=O)(O)O[CH]C(N)=O + [H] (hydrogen atom)	92.9
N-H	COP(=O)(O)OCC([NH])=O + [H] (hydrogen atom)	114.4

## C#CC(N)C(=O)OCC(F)(F)F

bond	radicals formed	enthalpy of homolysis (kcal/mol)
C-C	[C]#C + N[CH]C(=O)OCC(F)(F)F	100.4
C-N	C#C[CH]C(=O)OCC(F)(F)F + [NH2] (amino radical)	70.3
C-C	C#C[CH]N + O=[C]OCC(F)(F)F	73.6
C-O	C#CC(N)[C]=O + [O]CC(F)(F)F	99.2
C-C	C#CC(N)C(=O)O[CH2] + F[C](F)F	96.3
C-F	C#CC(N)C(=O)OC[C](F)F + [F] (fluorine atom)	126.7
C-H	[C]#CC(N)C(=O)OCC(F)(F)F + [H] (hydrogen atom)	133.3
C-H	C#C[C](N)C(=O)OCC(F)(F)F + [H] (hydrogen atom)	70.9
N-H	C#CC([NH])C(=O)OCC(F)(F)F + [H] (hydrogen atom)	103.2
C-H	C#CC(N)C(=O)O[CH]C(F)(F)F + [H] (hydrogen atom)	100.4

## CCC1CCCC(C(C)=O)O1

bond	radicals formed	enthalpy of homolysis (kcal/mol)
C-C	[CH3] (methyl radical) + [CH2]C1CCCC(C(C)=O)O1	91.0
C-C	[CH2]C (ethyl radical) + CC(=O)C1CCC[CH]O1	88.4
C-C	CCC1CCC[CH]O1 + C[C]=O (acetyl radical)	80.6
C-C	CCC1CCCC([C]=O)O1 + [CH3] (methyl radical)	85.7
C-H	[CH2]CC1CCCC(C(C)=O)O1 + [H] (hydrogen atom)	101.8
C-H	C[CH]C1CCCC(C(C)=O)O1 + [H] (hydrogen atom)	100.0
C-H	CC[C]1CCCC(C(C)=O)O1 + [H] (hydrogen atom)	95.7
C-H	CCC1[CH]CCC(C(C)=O)O1 + [H] (hydrogen atom)	100.6
C-H	CCC1C[CH]CC(C(C)=O)O1 + [H] (hydrogen atom)	99.1
C-H	CCC1CC[CH]C(C(C)=O)O1 + [H] (hydrogen atom)	100.4
C-H	[CH2]C(=O)C1CCCC(CC)O1 + [H] (hydrogen atom)	95.6

## CCCC(=O)c1cccc(C(=O)OC)c1

bond	radicals formed	enthalpy of homolysis (kcal/mol)
C-C	[CH3] (methyl radical) + [CH2]CC(=O)c1cccc(C(=O)OC)c1	89.6
C-C	[CH2]C (ethyl radical) + [CH2]C(=O)c1cccc(C(=O)OC)c1	83.6
C-C	[CH2]CC + COC(=O)c1cccc([C]=O)c1	85.0
C-C	CCC[C]=O + COC(=O)c1c[c]ccc1	98.2
C-C	CCCC(=O)c1c[c]ccc1 + CO[C]=O	107.9
C-O	CCCC(=O)c1cccc([C]=O)c1 + C[O] (methoxy radical)	101.0
C-O	CCCC(=O)c1cccc(C([O])=O)c1 + [CH3] (methyl radical)	88.1
C-H	[CH2]CCC(=O)c1cccc(C(=O)OC)c1 + [H] (hydrogen atom)	101.5
C-H	C[CH]CC(=O)c1cccc(C(=O)OC)c1 + [H] (hydrogen atom)	98.7
C-H	CC[CH]C(=O)c1cccc(C(=O)OC)c1 + [H] (hydrogen atom)	91.9
C-H	CCCC(=O)c1[c]ccc(C(=O)OC)c1 + [H] (hydrogen atom)	112.3
C-H	CCCC(=O)c1c[c]cc(C(=O)OC)c1 + [H] (hydrogen atom)	112.9
C-H	CCCC(=O)c1cc[c]c(C(=O)OC)c1 + [H] (hydrogen atom)	113.8
C-H	[CH2]OC(=O)c1cccc(C(=O)CCC)c1 + [H] (hydrogen atom)	99.3
C-H	CCCC(=O)c1[c]c(C(=O)OC)ccc1 + [H] (hydrogen atom)	112.8

## CC(C)(C)c1nc(Cl)cs1

bond	radicals formed	enthalpy of homolysis (kcal/mol)
C-C	[CH3] (methyl radical) + C[C](C)c1nc(Cl)cs1	72.5
C-C	C[C](C)C (tert-butyl radical) + Clc1cs[c]n1	102.6
C-Cl	CC(C)(C)c1n[c]cs1 + [Cl] (chlorine atom)	96.5
C-H	[CH2]C(C)(C)c1nc(Cl)cs1 + [H] (hydrogen atom)	101.7
C-H	CC(C)(C)c1nc(Cl)[c]s1 + [H] (hydrogen atom)	119.8

## CC(=NO)c1ccc(F)cc1

bond	radicals formed	enthalpy of homolysis (kcal/mol)
C-C	[CH3] (methyl radical) + ON=[C]c1ccc(F)cc1	95.6
N-O	CC(=[N])c1ccc(F)cc1 + [OH] (hydroxyl radical)	62.4
C-C	C[C]=NO + Fc1cc[c]cc1	110.6
C-F	CC(=NO)c1cc[c]cc1 + [F] (fluorine atom)	126.7
C-H	[CH2]C(=NO)c1ccc(F)cc1 + [H] (hydrogen atom)	89.7
O-H	CC(=N[O])c1ccc(F)cc1 + [H] (hydrogen atom)	83.6
C-H	CC(=NO)c1[c]cc(F)cc1 + [H] (hydrogen atom)	111.9
C-H	CC(=NO)c1c[c]c(F)cc1 + [H] (hydrogen atom)	115.0

## CCC1(S)Nc2[nH]ncc21

bond	radicals formed	enthalpy of homolysis (kcal/mol)
C-C	[CH3] (methyl radical) + [CH2]C1(S)Nc2[nH]ncc21	90.8
C-C	[CH2]C (ethyl radical) + S[C]1Nc2[nH]ncc21	85.6
C-S	CC[C]1Nc2[nH]ncc21 + [SH] (sulfanyl radical)	73.6
C-H	[CH2]CC1(S)Nc2[nH]ncc21 + [H] (hydrogen atom)	101.9
C-H	C[CH]C1(S)Nc2[nH]ncc21 + [H] (hydrogen atom)	99.0
S-H	CCC1([S])Nc2[nH]ncc21 + [H] (hydrogen atom)	85.5
N-H	CCC1(S)[N]c2[nH]ncc21 + [H] (hydrogen atom)	84.2
N-H	CCC1(S)NC2=C1C=N[N]2 + [H] (hydrogen atom)	92.9
C-H	CCC1(S)Nc2[nH]n[c]c21 + [H] (hydrogen atom)	116.4

## C#Cc1cccc(OC)c1

bond	radicals formed	enthalpy of homolysis (kcal/mol)
C-C	[C]#C + COc1c[c]ccc1	139.5
C-O	C#Cc1c[c]ccc1 + C[O] (methoxy radical)	102.0
C-O	C#Cc1cccc([O])c1 + [CH3] (methyl radical)	66.1
C-H	[C]#Cc1cccc(OC)c1 + [H] (hydrogen atom)	130.3
C-H	C#Cc1[c]ccc(OC)c1 + [H] (hydrogen atom)	114.9
C-H	C#Cc1c[c]cc(OC)c1 + [H] (hydrogen atom)	112.9
C-H	C#Cc1cc[c]c(OC)c1 + [H] (hydrogen atom)	113.1
C-H	C#Cc1cccc(O[CH2])c1 + [H] (hydrogen atom)	97.9
C-H	C#Cc1[c]c(OC)ccc1 + [H] (hydrogen atom)	113.9